# Enthalpies of isomers of C10H16O3 (computed, gas phase, 298.15 K, machine-learned potential, ±1 kJ/mol)

isomer	ΔH relative to the lowest isomer listed (kJ/mol)
C=CCCC(=O)O[C@@H](C)C[C@@H]1CO1	1.8
C=CCCC(=O)O[C@@H](C)C[C@H]1CO1	0.0